## Bond lengths and angles, computed (gas phase, atoms numbered as in the SMILES, hydrogens last)

### O=C(Cc1ccccc1S(=O)(=O)c1cnno1)c1ccccc1

| bond | length (Å) |
| --- | --- |
| O1=C2 | 1.215 |
| C2-C3 | 1.520 |
| C3-C4 | 1.502 |
| C4:C5 | 1.393 |
| C5:C6 | 1.390 |
| C6:C7 | 1.388 |
| C7:C8 | 1.387 |
| C8:C9 | 1.395 |
| C9-S10 | 1.763 |
| S10=O11 | 1.431 |
| S10=O12 | 1.427 |
| S10-C13 | 1.762 |
| C13:C14 | 1.352 |
| C14:N15 | 1.375 |
| N15:N16 | 1.252 |
| N16:O17 | 1.443 |
| C2-C18 | 1.490 |
| C18:C19 | 1.397 |
| C19:C20 | 1.386 |
| C20:C21 | 1.393 |
| C21:C22 | 1.390 |
| C22:C23 | 1.390 |
| C9:C4 | 1.405 |
| O17:C13 | 1.327 |
| C23:C18 | 1.395 |
| C3-H24 | 1.087 |
| C3-H25 | 1.092 |
| C5-H26 | 1.082 |
| C6-H27 | 1.081 |
| C7-H28 | 1.080 |
| C8-H29 | 1.080 |
| C14-H30 | 1.073 |
| C19-H31 | 1.081 |
| C20-H32 | 1.081 |
| C21-H33 | 1.081 |
| C22-H34 | 1.080 |
| C23-H35 | 1.080 |

| angle | value (degrees) |
| --- | --- |
| O1-C2-C3 | 120.6 |
| O1-C2-C18 | 120.9 |
| C3-C2-C18 | 118.5 |
| C2-C3-C4 | 112.4 |
| C3-C4-C5 | 118.6 |
| C3-C4-C9 | 124.6 |
| C5-C4-C9 | 116.9 |
| C4-C5-C6 | 122.0 |
| C5-C6-C7 | 120.2 |
| C6-C7-C8 | 119.3 |
| C7-C8-C9 | 120.0 |
| C8-C9-S10 | 114.8 |
| C8-C9-C4 | 121.6 |
| S10-C9-C4 | 123.6 |

### O=C(Cc1ccccn1)[C@@H]1CCC[C@@H]2CCC[C@@H]21

| bond | length (Å) |
| --- | --- |
| O1=C2 | 1.212 |
| C2-C3 | 1.526 |
| C3-C4 | 1.504 |
| C4:C5 | 1.395 |
| C5:C6 | 1.386 |
| C6:C7 | 1.389 |
| C7:C8 | 1.388 |
| C8:N9 | 1.336 |
| C2-C10 | 1.515 |
| C10-C11 | 1.523 |
| C11-C12 | 1.524 |
| C12-C13 | 1.523 |
| C13-C14 | 1.527 |
| C14-C15 | 1.528 |
| C15-C16 | 1.542 |
| C16-C17 | 1.547 |
| C17-C18 | 1.538 |
| N9:C4 | 1.338 |
| C18-C10 | 1.538 |
| C18-C14 | 1.534 |
| C3-H19 | 1.090 |
| C3-H20 | 1.088 |
| C5-H21 | 1.081 |
| C6-H22 | 1.081 |
| C7-H23 | 1.080 |
| C8-H24 | 1.082 |
| C10-H25 | 1.097 |
| C11-H26 | 1.092 |
| C11-H27 | 1.090 |
| C12-H28 | 1.095 |
| C12-H29 | 1.091 |
| C13-H30 | 1.095 |
| C13-H31 | 1.092 |
| C14-H32 | 1.094 |
| C15-H33 | 1.090 |
| C15-H34 | 1.091 |
| C16-H35 | 1.089 |
| C16-H36 | 1.088 |
| C17-H37 | 1.090 |
| C17-H38 | 1.090 |
| C18-H39 | 1.093 |

| angle | value (degrees) |
| --- | --- |
| O1-C2-C3 | 120.2 |
| O1-C2-C10 | 122.4 |
| C3-C2-C10 | 117.4 |
| C2-C3-C4 | 111.8 |
| C3-C4-C5 | 120.3 |
| C3-C4-N9 | 117.1 |
| C5-C4-N9 | 122.6 |
| C4-C5-C6 | 119.1 |
| C5-C6-C7 | 118.7 |
| C6-C7-C8 | 118.2 |
| C7-C8-N9 | 123.8 |
| C8-N9-C4 | 117.7 |
| C2-C10-C11 | 111.8 |
| C2-C10-C18 | 110.2 |